Reaction enthalpies from bond strengths (calculated, gas phase, 298.15 K, bond dissociation enthalpies in kJ/mol, ±2 kJ/mol)

CC(=O)c1c[nH]cn1 + hydrogen bromide (Br) -> bromomethane (CBr) + O=Cc1c[nH]cn1; broken C-C in CC(=O)c1c[nH]cn1 368.0, Br-H in hydrogen bromide (Br) 364.7; formed C-Br in bromomethane (CBr) 293.5, C-H in O=Cc1c[nH]cn1 386.5; ΔH 732.7 - 680.0 = 52.7 kJ/mol

CC(=O)Oc1cc(S(C)=O)[nH]n1 + hydrogen sulfide (S) -> CC(=O)OS + CS(=O)c1ccn[nH]1; broken O-C in CC(=O)Oc1cc(S(C)=O)[nH]n1 437.0, S-H in hydrogen sulfide (S) 380.5; formed O-S in CC(=O)OS 255.4, C-H in CS(=O)c1ccn[nH]1 491.9; ΔH 817.5 - 747.3 = 70.2 kJ/mol

CC(C)(C)CC(N)C[N+](=O)[O-] + chloromethane (CCl) -> methane (C) + CC(C)(C)CC(N)(Cl)C[N+](=O)[O-]; broken H-C in CC(C)(C)CC(N)C[N+](=O)[O-] 362.8, C-Cl in chloromethane (CCl) 349.7; formed H-C in methane (C) 438.0, C-Cl in CC(C)(C)CC(N)(Cl)C[N+](=O)[O-] 304.4; ΔH 712.5 - 742.4 = -29.9 kJ/mol

NC(=O)N1CC(S)CC1=O + water (O) -> NC(=O)N1CC(O)CC1=O + hydrogen sulfide (S); broken C-S in NC(=O)N1CC(S)CC1=O 299.7, O-H in water (O) 496.4; formed C-O in NC(=O)N1CC(O)CC1=O 392.2, S-H in hydrogen sulfide (S) 380.5; ΔH 796.1 - 772.7 = 23.4 kJ/mol

C=CCP(C)(C)=O + hydrogen chloride (Cl) -> C=CC(Cl)P(C)(C)=O + hydrogen ([H][H]); broken C-H in C=CCP(C)(C)=O 363.5, Cl-H in hydrogen chloride (Cl) 431.1; formed C-Cl in C=CC(Cl)P(C)(C)=O 290.1, H-H in hydrogen ([H][H]) 435.4; ΔH 794.6 - 725.5 = 69.1 kJ/mol